Electron affinities of radicals (calculated, gas phase, 298.15 K, ±0.5 kcal/mol):

{"radical": "[CH2]C(=O)C=CO[Si](C)(C)C", "anion": "[CH2-]C(=O)C=CO[Si](C)(C)C", "electron_affinity_kcal_per_mol": 44.3}
{"radical": "C=CC1[CH]C(=O)N(C(F)(F)F)CC1", "anion": "C=CC1[CH-]C(=O)N(C(F)(F)F)CC1", "electron_affinity_kcal_per_mol": 48.5}